# Geometry and vibrations (calculated, gas phase, Å, at the energy minimum)

## C#CN(B(O)O)C(=O)O, C3H4BNO4

13
C#CN(B(O)O)C(=O)O
N 0.075 -0.064 0.034
O 0.929 0.764 -1.926
B -1.198 0.686 -0.053
H -0.723 1.520 -1.708
C 0.480 -1.612 2.038
H -2.866 0.994 0.850
O 2.123 -0.680 -0.700
H 2.722 -0.520 -1.438
H 0.637 -2.251 2.869
C 0.306 -0.890 1.093
C 1.042 0.060 -0.944
O -2.065 0.480 0.965
O -1.462 1.513 -1.080

Harmonic vibrations (cm^-1): 79, 105, 145, 171, 246, 371, 389, 440, 471, 532, 567, 574, 583, 587, 667, 668, 734, 762, 804, 1013, 1071, 1110, 1223, 1232, 1401, 1456, 1509, 1781, 2223, 3474, 3664, 3800, 3880
Zero-point energy: 2.339 eV
Entropy at 298.15 K (vibrations below 60 cm^-1 counted as 60): 383.2 J/(mol K)
Rotational constants (GHz): 2.025, 1.764, 0.943

## C#CN(C(=O)O)S(C)(=O)=O, C4H5NO4S

15
C#CN(C(=O)O)S(C)(=O)=O
C -1.797 0.779 -0.051
H 1.210 -1.681 0.486
H -1.373 0.677 -1.901
H 1.783 -1.899 -1.194
C 0.386 0.648 2.654
C 0.003 0.670 1.516
S 0.831 0.184 -0.868
O 2.033 0.824 -0.485
H 0.034 -2.019 -0.830
O -2.546 0.912 0.863
N -0.375 0.656 0.208
H 0.712 0.667 3.663
O 0.281 0.381 -2.177
C 0.972 -1.541 -0.565
O -2.154 0.742 -1.319

Harmonic vibrations (cm^-1): 40, 84, 112, 136, 215, 271, 291, 307, 379, 384, 438, 465, 520, 530, 571, 577, 690, 715, 740, 760, 796, 982, 993, 1020, 1149, 1180, 1282, 1366, 1418, 1446, 1461, 1466, 1882, 2214, 3064, 3173, 3179, 3470, 3526
Zero-point energy: 2.684 eV
Entropy at 298.15 K (vibrations below 60 cm^-1 counted as 60): 415.6 J/(mol K)
Rotational constants (GHz): 1.603, 1.212, 0.819

## C#CN(C(=O)O)[S@@](C)=O, C4H5NO3S

14
C#CN(C(=O)O)[S@@](C)=O
O -1.189 -2.384 0.267
H 0.237 2.037 -0.857
C -0.190 -1.734 0.884
C 1.084 0.236 0.726
H 2.842 1.509 1.367
H -1.347 1.886 -0.019
O 0.433 -2.153 1.816
H -1.282 2.099 -1.795
S -0.758 -0.088 -1.225
H -1.260 -3.235 0.714
N 0.016 -0.481 0.301
C -0.786 1.675 -0.926
O 0.192 -0.296 -2.312
C 2.009 0.928 1.060

Harmonic vibrations (cm^-1): 41, 74, 112, 141, 198, 219, 288, 327, 393, 427, 456, 497, 526, 538, 557, 679, 704, 714, 770, 959, 962, 1014, 1123, 1190, 1249, 1338, 1420, 1455, 1462, 1832, 2205, 3053, 3164, 3170, 3470, 3804
Zero-point energy: 2.513 eV
Entropy at 298.15 K (vibrations below 60 cm^-1 counted as 60): 411.2 J/(mol K)
Rotational constants (GHz): 1.907, 1.313, 0.908

## C#CN(C=O)C(=O)O, C4H3NO3

11
C#CN(C=O)C(=O)O
O -0.598 0.915 -2.048
C -0.622 1.059 -0.740
O -1.103 1.971 -0.148
C 0.600 -1.132 -0.600
N 0.012 -0.024 -0.014
O 0.652 -1.323 -1.796
H 1.015 -1.822 0.139
H 0.094 0.134 3.604
C 0.066 0.088 2.544
H -0.144 0.076 -2.286
C 0.027 0.059 1.345

Harmonic vibrations (cm^-1): 97, 143, 158, 270, 311, 419, 440, 504, 579, 583, 682, 700, 766, 801, 829, 1038, 1184, 1227, 1306, 1423, 1488, 1748, 1893, 2226, 3083, 3389, 3471
Zero-point energy: 1.907 eV
Entropy at 298.15 K (vibrations below 60 cm^-1 counted as 60): 355.0 J/(mol K)
Rotational constants (GHz): 2.985, 2.104, 1.234

## C#CN(CCO)C(=O)O, C5H7NO3

16
C#CN(CCO)C(=O)O
O -1.704 -1.492 1.202
H -0.067 -0.615 -3.260
C 0.817 1.489 -0.537
H -0.786 -0.505 2.706
H -1.414 0.548 1.437
H -1.434 -1.736 0.309
O 0.240 0.016 -2.599
C 0.466 -0.370 0.992
H 0.882 -1.375 0.943
C 1.130 2.648 -0.615
O -0.319 -1.729 -1.290
C 0.096 -0.597 -1.420
N 0.473 0.193 -0.369
H 1.403 3.669 -0.705
C -0.912 -0.406 1.628
H 1.129 0.262 1.577

Harmonic vibrations (cm^-1): 25, 95, 115, 149, 176, 263, 343, 428, 446, 464, 508, 536, 555, 564, 610, 684, 747, 784, 883, 962, 1081, 1129, 1143, 1205, 1254, 1276, 1351, 1384, 1402, 1465, 1474, 1492, 1519, 1779, 2214, 3007, 3072, 3085, 3142, 3472, 3746, 3805
Zero-point energy: 3.338 eV
Entropy at 298.15 K (vibrations below 60 cm^-1 counted as 60): 398.5 J/(mol K)
Rotational constants (GHz): 2.219, 1.412, 0.940